# Isomers (calculated, isolated molecules, 298.15 K, ±0.011 eV)

## C14H24O

| isomer | relative enthalpy (eV) |
| --- | --- |
| C1CC[C@H]2[C@H](C1)CC[C@H]1CCOCC[C@@H]12 | 0.000 |
| C1CC[C@H]2[C@H](C1)CC[C@@H]1CCOCC[C@@H]12 | 0.061 |
| C1CC[C@H]2[C@H](C1)CC[C@H]1CCOCC[C@H]12 | 0.087 |
| C1CC[C@H]2[C@H](C1)CC[C@@H]1CCOCC[C@H]12 | 0.315 |

## C5H4BrNO2

| isomer | relative enthalpy (eV) |
| --- | --- |
| N#CC(=O)/C=C/[C@H](O)Br | 0.000 |
| N#CC(=O)/C=C\[C@H](O)Br | 0.107 |

## C8H16O

| isomer | relative enthalpy (eV) |
| --- | --- |
| COC/C=C/CC(C)C | 0.000 |
| COC/C=C\CC(C)C | 0.060 |

## C9H8F2N6OS

| isomer | relative enthalpy (eV) |
| --- | --- |
| COc1cc(/N=C(\N)c2nnns2)cnc1C(F)F | 0.000 |
| COc1cc(/N=C(/N)c2nnns2)cnc1C(F)F | 0.102 |

## C18H31N3S2

| isomer | relative enthalpy (eV) |
| --- | --- |
| C1C[C@H]2CCN[C@H]3[C@@H](NC[C@H]4C[C@@H]5CCS[C@@H]5N4)CSC[C@@]23C1 | 0.000 |
| C1C[C@H]2CCN[C@H]3[C@H](NC[C@H]4C[C@H]5CCS[C@@H]5N4)CSC[C@@]23C1 | 0.663 |
| C1C[C@H]2CCN[C@H]3[C@@H](NC[C@@H]4C[C@@H]5CCS[C@H]5N4)CSC[C@@]23C1 | 0.663 |
| C1C[C@H]2CCN[C@H]3[C@@H](NC[C@H]4C[C@@H]5CCS[C@H]5N4)CSC[C@@]23C1 | 0.753 |

## C12H12F3NO2

| isomer | relative enthalpy (eV) |
| --- | --- |
| NCCC(=O)/C=C(\O)c1ccc(C(F)(F)F)cc1 | 0.000 |
| NCCC(=O)/C=C(/O)c1ccc(C(F)(F)F)cc1 | 0.568 |

## C9H11F

| isomer | relative enthalpy (eV) |
| --- | --- |
| C=C(C)/C=C/C=C/C=C\F | 0.000 |
| C=C(C)/C=C/C=C/C=C/F | 0.023 |
| C=C(C)/C=C/C=C\C=C/F | 0.059 |
| C=C(C)/C=C/C=C\C=C\F | 0.076 |

## C15H25N3O

| isomer | relative enthalpy (eV) |
| --- | --- |
| CC[C@H]1[C@@H]2CCC[C@H]2CCCN1Cc1onnc1C | 0.000 |
| CC[C@H]1[C@@H]2CCC[C@@H]2CCCN1Cc1onnc1C | 0.040 |
| CC[C@H]1[C@H]2CCC[C@@H]2CCCN1Cc1onnc1C | 0.095 |
| CC[C@H]1[C@H]2CCC[C@H]2CCCN1Cc1onnc1C | 0.183 |